# Computed bond dissociation enthalpy by substituent (gas phase, 298.15 K, ±2 kJ/mol)

substituent	molecule	product	bond dissociation enthalpy (kJ/mol)
tert-butyl	Cc1ccc2c(C(C)(C)C)c[nH]c2c1	Cc1ccc2c(C(C)(C)C)[c][nH]c2c1 + [H]	496
mercapto	Cc1ccc2c(S)c[nH]c2c1	Cc1ccc2c(S)[c][nH]c2c1 + [H]	495
amino	Cc1ccc2c(N)c[nH]c2c1	Cc1ccc2c(N)[c][nH]c2c1 + [H]	461
dimethylamino	Cc1ccc2c(N(C)C)c[nH]c2c1	Cc1ccc2c(N(C)C)[c][nH]c2c1 + [H]	459
benzyl	Cc1ccc2c(Cc3ccccc3)c[nH]c2c1	Cc1ccc2c(Cc3ccccc3)[c][nH]c2c1 + [H]	499

substituent	molecule	product	bond dissociation enthalpy (kJ/mol)
vinyl	C=Cc1cscc1C(N)=O	C=Cc1[c]scc1C(N)=O + [H]	493
bromo	NC(=O)c1cscc1Br	NC(=O)c1cs[c]c1Br + [H]	498
benzyl	NC(=O)c1cscc1Cc1ccccc1	NC(=O)c1cs[c]c1Cc1ccccc1 + [H]	493
hydroxy	NC(=O)c1cscc1O	NC(=O)c1cs[c]c1O + [H]	503
methoxy	COc1cscc1C(N)=O	COc1[c]scc1C(N)=O + [H]	495

substituent	molecule	product	bond dissociation enthalpy (kJ/mol)
fluoro	OCCC(CO)CF	OC[CH]CCO + [CH2]F	377
H	CC(CO)CCO	[CH3] + OC[CH]CCO	368
4-methylphenyl	Cc1ccc(CC(CO)CCO)cc1	[CH2]c1ccc(C)cc1 + OC[CH]CCO	320
isopropyl	CC(C)CC(CO)CCO	[CH2]C(C)C + OC[CH]CCO	363
isopropenyl	C=C(C)CC(CO)CCO	[CH2]C(=C)C + OC[CH]CCO	315